## Enthalpies of homolysis (calculated, isolated molecules, 298.15 K, from a machine-learned potential, ±0.5 kcal/mol)

### Clc1cccc(CCC2CC2)c1

bond,radicals formed,enthalpy of homolysis (kcal/mol)
C-C,[CH2]c1cccc(Cl)c1 + [CH2]C1CC1,75.1
C-H,Clc1cccc([CH]CC2CC2)c1 + [H],88.7
C-Cl,[Cl] + [c]1cccc(CCC2CC2)c1,97.0
C-H,Clc1cccc(C[CH]C2CC2)c1 + [H],97.4
C-C,[CH2]Cc1cccc(Cl)c1 + [CH]1CC1,99.3
C-C,Clc1c[c]ccc1 + [CH2]CC1CC1,103.6
C-H,Clc1cccc(CC[C]2CC2)c1 + [H],106.2
C-H,Clc1cccc(CCC2[CH]C2)c1 + [H],109.0
C-H,Clc1c[c]cc(CCC2CC2)c1 + [H],112.7
C-H,Clc1cc[c]c(CCC2CC2)c1 + [H],113.2
C-H,Clc1[c]c(CCC2CC2)ccc1 + [H],114.3
C-H,Clc1[c]ccc(CCC2CC2)c1 + [H],114.7

### CN(C)CC(=NO)P(C)C

bond,radicals formed,enthalpy of homolysis (kcal/mol)
N-O,CN(C)CC(=[N])P(C)C + [OH],57.8
C-N,C[N]C + [CH2]C(=NO)P(C)C,67.4
C-P,C[P]C(CN(C)C)=NO + [CH3],70.5
C-P,CN(C)C[C]=NO + C[P]C,78.2
C-N,[CH3] + C[N]CC(=NO)P(C)C,78.8
C-C,[CH2]N(C)C + CP(C)[C]=NO,82.2
O-H,CN(C)CC(=N[O])P(C)C + [H],82.5
C-H,CN(C)[CH]C(=NO)P(C)C + [H],82.9
C-H,[CH2]N(C)CC(=NO)P(C)C + [H],92.8
C-H,[CH2]P(C)C(CN(C)C)=NO + [H],97.9

### CCC1CCCC1C1CC1

bond,radicals formed,enthalpy of homolysis (kcal/mol)
C-C,[CH2]C + [CH]1CCCC1C1CC1,85.7
C-C,[CH3] + [CH2]C1CCCC1C1CC1,89.2
C-H,CCC1CCC[C]1C1CC1 + [H],94.1
C-H,CC[C]1CCCC1C1CC1 + [H],95.1
C-C,CCC1[CH]CCC1 + [CH]1CC1,95.6
C-H,CCC1C[CH]CC1C1CC1 + [H],96.1
C-H,CCC1CC[CH]C1C1CC1 + [H],96.5
C-H,CCC1[CH]CCC1C1CC1 + [H],96.6
C-H,C[CH]C1CCCC1C1CC1 + [H],99.1
C-H,[CH2]CC1CCCC1C1CC1 + [H],101.2
C-H,CCC1CCCC1[C]1CC1 + [H],106.3
C-H,CCC1CCCC1C1[CH]C1 + [H],108.6

### CC(=O)c1[nH]cc2ccccc12

bond,radicals formed,enthalpy of homolysis (kcal/mol)
N-H,CC(=O)C1=c2ccccc2=C[N]1 + [H],84.3
C-C,[CH3] + O=[C]c1[nH]cc2ccccc12,86.8
C-H,[CH2]C(=O)c1[nH]cc2ccccc12 + [H],97.0
C-C,C[C]=O + [c]1[nH]cc2ccccc12,109.8
C-H,CC(=O)c1[nH]cc2ccc[c]c12 + [H],112.3
C-H,CC(=O)c1[nH]cc2cc[c]cc12 + [H],112.6
C-H,CC(=O)c1[nH]cc2[c]cccc12 + [H],112.9
C-H,CC(=O)c1[nH]cc2c[c]ccc12 + [H],113.1
C-H,CC(=O)c1[nH][c]c2ccccc12 + [H],119.7